Conformers (computed, isolated molecules, atoms numbered as in the SMILES, hydrogens last, machine-learned potential, ±0.1 kcal/mol):

Cc1cccc(/C(=C\c2ccccn2)C(F)F)c1

| conformer | shape | ΔE (kcal/mol) |
| --- | --- | --- |
| 1 | C5-C6-C7-C8 120°; C7-C8-C9-C10 -28°; C6-C7-C15-F16 -51° | 0.00 |
| 2 | C5-C6-C7-C8 -59°; C7-C8-C9-C10 -29°; C6-C7-C15-F16 -51° | 0.08 |
| 3 | C5-C6-C7-C8 -125°; C7-C8-C9-C10 34°; C6-C7-C15-F16 170° | 0.75 |
| 4 | C5-C6-C7-C8 58°; C7-C8-C9-C10 33°; C6-C7-C15-F16 -71° | 0.82 |
| 5 | C5-C6-C7-C8 62°; C7-C8-C9-C10 30°; C6-C7-C15-F16 64° | 1.34 |

Cc1cccc(C(=O)N[C@@]2(CN)C[C@@H]3CC[C@@H]32)c1

| conformer | shape | ΔE (kcal/mol) |
| --- | --- | --- |
| 1 | C5-C6-C7-O8 -23°; C6-C7-N9-C10 -174°; C7-N9-C10-C11 179°; N9-C10-C11-N12 -54°; C10-C11-N12-H28 174° | 0.00 |
| 2 | C5-C6-C7-O8 -157°; C6-C7-N9-C10 173°; C7-N9-C10-C11 -68°; N9-C10-C11-N12 -66°; C10-C11-N12-H28 -78° | 0.92 |
| 3 | C5-C6-C7-O8 155°; C6-C7-N9-C10 -178°; C7-N9-C10-C11 68°; N9-C10-C11-N12 56°; C10-C11-N12-H28 -76° | 1.56 |
| 4 | C5-C6-C7-O8 -156°; C6-C7-N9-C10 178°; C7-N9-C10-C11 -69°; N9-C10-C11-N12 -61°; C10-C11-N12-H28 66° | 1.57 |
| 5 | C5-C6-C7-O8 25°; C6-C7-N9-C10 178°; C7-N9-C10-C11 -69°; N9-C10-C11-N12 -60°; C10-C11-N12-H28 -53° | 1.73 |

Cc1cccc(C(=O)N[C@@]2(CN)C[C@H]3CC[C@H]32)c1

| conformer | shape | ΔE (kcal/mol) |
| --- | --- | --- |
| 1 | C5-C6-C7-O8 -157°; C6-C7-N9-C10 180°; C7-N9-C10-C11 -73°; N9-C10-C11-N12 -56°; C10-C11-N12-H28 -166° | 0.00 |
| 2 | C5-C6-C7-O8 158°; C6-C7-N9-C10 -176°; C7-N9-C10-C11 -75°; N9-C10-C11-N12 -57°; C10-C11-N12-H28 72° | 0.02 |
| 3 | C5-C6-C7-O8 158°; C6-C7-N9-C10 -172°; C7-N9-C10-C11 75°; N9-C10-C11-N12 60°; C10-C11-N12-H28 -157° | 0.03 |
| 4 | C5-C6-C7-O8 -23°; C6-C7-N9-C10 -172°; C7-N9-C10-C11 75°; N9-C10-C11-N12 61°; C10-C11-N12-H28 -158° | 0.15 |
| 5 | C5-C6-C7-O8 24°; C6-C7-N9-C10 -178°; C7-N9-C10-C11 -73°; N9-C10-C11-N12 -57°; C10-C11-N12-H28 -57° | 0.65 |

Cc1cccc(C(=O)N[C@@]23CCC[C@@]24CCCC[C@@H]4CNC3)c1

| conformer | shape | ΔE (kcal/mol) |
| --- | --- | --- |
| 1 | C5-C6-C7-O8 156°; C6-C7-N9-C10 -178°; C7-N9-C10-C11 54°; N9 on C10 axial; C11 on C10 equatorial; C13 on C14 axial; C15 on C14 equatorial; C18 on C19 equatorial; C13 on C14 axial; C10 on C14 equatorial; C20 on C19 equatorial | 0.00 |
| 2 | C5-C6-C7-O8 26°; C6-C7-N9-C10 177°; C7-N9-C10-C11 57°; N9 on C10 axial; C11 on C10 equatorial; C13 on C14 axial; C15 on C14 equatorial; C18 on C19 equatorial; C13 on C14 axial; C10 on C14 equatorial; C20 on C19 equatorial | 0.00 |
| 3 | C5-C6-C7-O8 1°; C6-C7-N9-C10 177°; C7-N9-C10-C11 55°; N9 on C10 axial; C11 on C10 equatorial; C13 on C14 axial; C15 on C14 equatorial; C18 on C19 equatorial; C13 on C14 axial; C10 on C14 equatorial; C20 on C19 equatorial | 0.45 |
| 4 | C5-C6-C7-O8 -152°; C6-C7-N9-C10 178°; C7-N9-C10-C11 161°; N9 on C10 axial; C11 on C10 equatorial; C13 on C14 axial; C15 on C14 equatorial; C18 on C19 equatorial; C13 on C14 axial; C10 on C14 equatorial; C20 on C19 equatorial; hydrogen bond N21-H···O8 1.99 Å | 1.14 |
| 5 | C5-C6-C7-O8 -26°; C6-C7-N9-C10 175°; C7-N9-C10-C11 162°; N9 on C10 axial; C11 on C10 equatorial; C13 on C14 axial; C15 on C14 equatorial; C18 on C19 equatorial; C13 on C14 axial; C10 on C14 equatorial; C20 on C19 equatorial; hydrogen bond N21-H···O8 1.99 Å | 1.23 |

Cc1cccc(C(=O)N[C@@]23CCC[C@]24CCCC[C@@H]4CNC3)c1

| conformer | shape | ΔE (kcal/mol) |
| --- | --- | --- |
| 1 | C5-C6-C7-O8 -154°; C6-C7-N9-C10 179°; C7-N9-C10-C11 66°; N9 on C10 axial; C11 on C10 equatorial; C13 on C14 equatorial; C15 on C14 axial; C18 on C19 equatorial; C13 on C14 axial; C10 on C14 equatorial; C20 on C19 axial | 0.00 |
| 2 | C5-C6-C7-O8 158°; C6-C7-N9-C10 -179°; C7-N9-C10-C11 65°; N9 on C10 axial; C11 on C10 equatorial; C13 on C14 equatorial; C15 on C14 axial; C18 on C19 equatorial; C13 on C14 axial; C10 on C14 equatorial; C20 on C19 axial | 0.11 |
| 3 | C5-C6-C7-O8 169°; C6-C7-N9-C10 175°; C7-N9-C10-C11 -15°; N9 on C10 axial; C11 on C10 equatorial; C13 on C14 equatorial; C15 on C14 axial; C18 on C19 equatorial; C13 on C14 axial; C10 on C14 equatorial; C20 on C19 axial; hydrogen bond N9-H···N21 2.08 Å | 0.22 |
| 4 | C5-C6-C7-O8 -21°; C6-C7-N9-C10 172°; C7-N9-C10-C11 -15°; N9 on C10 axial; C11 on C10 equatorial; C13 on C14 equatorial; C15 on C14 axial; C18 on C19 equatorial; C13 on C14 axial; C10 on C14 equatorial; C20 on C19 axial; hydrogen bond N9-H···N21 2.09 Å | 0.24 |
| 5 | C5-C6-C7-O8 -175°; C6-C7-N9-C10 -178°; C7-N9-C10-C11 64°; N9 on C10 axial; C11 on C10 equatorial; C13 on C14 equatorial; C15 on C14 axial; C18 on C19 equatorial; C13 on C14 axial; C10 on C14 equatorial; C20 on C19 axial | 0.36 |

Cc1cccc(C(=O)N[C@@]23CCC[C@]24CCCC[C@H]4CNC3)c1

| conformer | shape | ΔE (kcal/mol) |
| --- | --- | --- |
| 1 | C5-C6-C7-O8 154°; C6-C7-N9-C10 180°; C7-N9-C10-C11 71° | 0.00 |
| 2 | C5-C6-C7-O8 26°; C6-C7-N9-C10 177°; C7-N9-C10-C11 73° | 0.01 |
| 3 | C5-C6-C7-O8 -6°; C6-C7-N9-C10 176°; C7-N9-C10-C11 74° | 0.35 |
| 4 | C5-C6-C7-O8 153°; C6-C7-N9-C10 179°; C7-N9-C10-C11 71° | 1.79 |
| 5 | C5-C6-C7-O8 26°; C6-C7-N9-C10 178°; C7-N9-C10-C11 73° | 1.81 |